## Geometry (computed, gas phase, Å, at the energy minimum)

### NC(=O)NC(N)=S, C2H5N3OS

12
C2H5N3OS
N -0.588 -1.779 1.231
C 0.047 -0.653 0.791
O 0.966 -0.138 1.402
N -0.481 -0.144 -0.381
C -0.083 0.992 -1.072
N 0.948 1.660 -0.559
S -0.896 1.417 -2.452
H -1.117 -2.345 0.594
H -0.127 -2.254 1.985
H -1.284 -0.584 -0.799
H 1.371 1.342 0.303
H 1.245 2.485 -1.044

Rotational constants (GHz): 5.105, 1.297, 1.034

### O=N[C@@H](Cl)Cc1ccc(F)cc1, C8H7ClFNO

19
C8H7ClFNO
O -0.357 -3.136 0.240
N 0.730 -2.638 0.305
C 1.200 -1.921 -0.922
Cl 0.054 -1.970 -2.259
C 1.578 -0.499 -0.509
C 0.414 0.323 -0.027
C 0.008 0.266 1.306
C -1.080 1.003 1.756
C -1.756 1.798 0.848
F -2.807 2.517 1.274
C -1.383 1.884 -0.480
C -0.292 1.138 -0.910
H 2.091 -2.471 -1.224
H 2.053 -0.024 -1.365
H 2.329 -0.588 0.278
H 0.547 -0.361 2.004
H -1.403 0.970 2.785
H -1.938 2.519 -1.154
H 0.011 1.191 -1.946

Rotational constants (GHz): 1.555, 0.476, 0.439

### C#CC[C@H]1C=C[C@H](C(C)=O)C=C1, C11H12O

24
C11H12O
C -2.266 3.698 -0.983
C -2.220 2.495 -1.046
C -2.121 1.039 -1.111
C -0.691 0.530 -0.827
C -0.252 0.908 0.555
C 0.230 0.039 1.444
C 0.422 -1.421 1.166
C 1.903 -1.826 1.184
C 2.865 -0.939 0.439
O 2.259 -2.831 1.756
C -0.150 -1.821 -0.165
C -0.626 -0.950 -1.054
H -2.319 4.757 -0.930
H -2.429 0.703 -2.103
H -2.807 0.592 -0.390
H -0.037 1.030 -1.552
H -0.363 1.950 0.828
H 0.513 0.389 2.430
H -0.040 -2.021 1.953
H 2.437 -0.618 -0.510
H 3.051 -0.041 1.028
H 3.800 -1.468 0.281
H -0.145 -2.880 -0.394
H -1.013 -1.315 -1.999

Rotational constants (GHz): 2.530, 0.466, 0.437

### COC(=O)CNCO, C4H9NO3

17
C4H9NO3
C -1.471 -2.863 -0.849
O -0.904 -1.569 -1.093
C -0.399 -0.974 -0.007
O -0.425 -1.453 1.098
C 0.243 0.345 -0.349
N 0.374 1.147 0.847
C 1.342 2.204 0.748
O 0.851 3.259 -0.047
H -0.710 -3.542 -0.475
H -2.273 -2.789 -0.119
H -1.851 -3.199 -1.806
H -0.355 0.853 -1.102
H 1.211 0.112 -0.817
H 0.538 0.549 1.646
H 1.572 2.539 1.762
H 2.271 1.898 0.255
H -0.014 3.485 0.307

Rotational constants (GHz): 6.609, 0.850, 0.779